# Electron affinities of radicals (computed, gas phase, 298.15 K, ±0.02 eV)

radical: anion | electron affinity (eV)
- [CH2]C(=O)Cc1ccc(C(F)(F)F)[nH]1: [CH2-]C(=O)Cc1ccc(C(F)(F)F)[nH]1 | 2.691
- CC(=O)[CH]c1ccc(C(F)(F)F)[nH]1: CC(=O)[CH-]c1ccc(C(F)(F)F)[nH]1 | 2.304
- CC(=O)CC1=CC=C(C(F)(F)F)[N]1: CC(=O)Cc1ccc(C(F)(F)F)[n-]1 | 3.169